## Calculated geometry (isolated molecules, Å, at the energy minimum)

30
C10H16O3S
C 1.884 -0.686 -0.042
C -1.128 1.149 -0.452
O -0.203 -2.342 2.873
H -0.680 4.028 -1.803
H 2.420 1.290 0.460
H -1.377 -1.297 0.861
C 2.632 0.413 -0.138
O -1.545 1.428 0.644
C -0.571 -1.228 0.132
H -0.187 -0.228 -1.756
H 3.467 0.465 -0.821
C 2.148 -1.188 3.127
H -0.443 -2.219 -0.311
H 2.480 -1.847 3.925
O -0.787 2.063 -1.371
S 1.041 -2.147 2.090
H -0.404 3.644 -0.080
C 0.706 -0.821 0.864
H 1.585 -0.352 3.539
H 2.115 -1.549 -0.659
H 0.534 0.095 1.433
C -0.996 3.420 -0.963
H -2.046 3.588 -0.739
H -3.353 -1.278 -3.310
C -2.258 -0.682 -1.615
H 2.997 -0.846 2.539
H -3.103 -0.762 -0.940
H -1.568 -0.886 -3.594
C -2.401 -0.963 -2.908
C -0.957 -0.259 -0.986
SMILES: C=C[C@@H](C[C@@H](C=C)C(=O)OC)[S@@](C)=O

29
C10H16O2S
H -0.268 4.160 -0.652
H -0.627 -0.317 1.701
S -0.831 1.950 -0.144
H -0.023 -3.199 0.819
O -0.019 1.958 1.105
C -0.886 0.560 -2.487
H -0.290 -1.601 -1.049
C -0.669 -0.794 -0.421
H 2.964 -0.416 2.449
H 0.812 0.595 -1.178
C 1.357 -0.806 1.100
H 1.555 0.676 2.578
O 2.077 -1.028 0.149
C -0.117 3.224 -1.184
H -1.970 0.525 -2.532
H 0.902 0.622 -3.599
H 0.947 3.024 -1.298
C -0.179 0.601 -3.616
C -0.275 0.510 -1.124
H -1.359 -3.768 2.772
C -0.448 -2.416 1.439
H 1.449 -0.958 3.229
H -1.759 -0.882 -0.409
C -0.153 -1.006 1.005
H -1.610 -1.973 3.140
C -1.176 -2.737 2.507
H -0.618 3.248 -2.148
C 1.880 -0.355 2.430
H -0.665 0.602 -4.581
SMILES: C=C[C@H](C[C@@H](C=C)[S@](C)=O)C(C)=O

29
C10H16O2S
O -1.450 1.135 -3.113
H 1.513 -1.765 3.115
C 2.050 -0.501 -1.349
O -0.473 -1.842 1.541
C -0.325 0.527 1.236
H -0.365 -1.433 -0.911
H -0.463 -2.274 -3.326
H 0.933 1.226 -1.791
H -1.408 2.762 3.693
C 0.916 0.193 -1.461
C -0.785 2.325 2.927
C -0.429 -0.372 -1.155
C 0.141 -0.823 1.774
C -1.132 1.193 2.317
C -1.154 0.383 -0.039
H 0.126 2.847 2.665
H 2.241 -0.618 1.966
H -2.054 0.690 2.592
H 0.434 -0.813 -3.857
H -2.083 -0.142 0.192
H 2.045 -1.534 -1.026
H 0.562 1.136 1.044
H 3.007 -0.053 -1.576
C 1.386 -0.809 2.617
H -1.416 1.382 -0.394
H -1.081 -1.288 -4.677
C -0.546 -1.267 -3.731
H 1.342 0.000 3.345
S -1.530 -0.263 -2.618
SMILES: C=C[C@@H](C[C@@H](C=C)C(C)=O)[S@](C)=O

33
C11H20OS
H -0.291 -0.420 1.394
H 1.992 -1.240 1.605
H 1.712 0.754 0.412
H 1.332 0.043 -1.153
S 0.805 2.705 -1.567
H 2.809 -3.163 0.317
C -0.644 3.607 -2.120
H 2.530 -1.809 -0.772
H -2.798 -2.040 -0.733
C 1.274 -1.820 1.016
O 1.297 1.947 -2.744
H -0.079 -3.469 1.388
C -0.807 -1.437 -0.377
H -2.636 1.906 0.432
C 0.226 -0.807 0.510
H -0.291 4.380 -2.797
H -0.919 1.132 -1.101
C 2.040 -2.516 -0.104
H -1.149 4.051 -1.265
H 0.092 -2.367 2.753
H -0.467 -1.782 -1.349
H 1.376 -3.143 -0.700
C -1.854 2.306 1.065
C -2.093 -1.578 -0.056
H -2.470 -1.235 0.900
H 1.387 -3.505 2.370
C 0.631 -2.850 1.937
H -1.295 2.913 -2.649
C 0.896 0.369 -0.207
H 0.196 2.583 1.390
C -0.083 1.504 -0.504
H -2.152 2.797 1.980
C -0.569 2.185 0.731
SMILES: C=C[C@H](C[C@@H](C=C)[S@](C)=O)C(C)C